Calculated bonds broken and formed (gas phase, 298.15 K, bond dissociation enthalpies in kcal/mol, from a machine-learned potential, ±0.7 kcal/mol):

CC(=O)Cc1cccnc1Cc1ccccc1 + OO (hydrogen peroxide) -> CC(=O)Cc1cccnc1CO + Oc1ccccc1 (phenol): ΔH -51.8 kcal/mol
  broken: C-C in CC(=O)Cc1cccnc1Cc1ccccc1 93.6, O-O in OO (hydrogen peroxide) 50.1
  formed: C-O in CC(=O)Cc1cccnc1CO 84.2, C-O in Oc1ccccc1 (phenol) 111.3